## Acidities (calculated, gas phase, 298.15 K, ±2 kJ/mol)

### COCC(Cl)C(=O)NCC(C)(C)C

ion formed                  atom  deprotonation enthalpy (kJ/mol)
COCC(Cl)C(=O)[N-]CC(C)(C)C  N     1471
COC[C-](Cl)C(=O)NCC(C)(C)C  C     1505

### C#CN1CCC(N)CC1=O

ion formed            atom  deprotonation enthalpy (kJ/mol)
C#CN1CCC(N)[CH-]C1=O  C     1517
[C-]#CN1CCC(N)CC1=O   C     1565
C#CN1CCC([NH-])CC1=O  N     1588

### O=CC(C=Cc1ccco1)B(O)O

ion formed                atom  deprotonation enthalpy (kJ/mol)
O=C[C-](C=Cc1ccco1)B(O)O  C     1376
O=CC(C=Cc1ccco1)B([O-])O  O     1462

### C=CC(N)C(=O)NCCO

ion formed            atom  deprotonation enthalpy (kJ/mol)
C=CC(N)C(=O)[N-]CCO   N     1449
C=C[C-](N)C(=O)NCCO   C     1460
C=CC(N)C(=O)NCC[O-]   O     1515
C=CC([NH-])C(=O)NCCO  N     1537

### N#CC1CC(C(N)=O)CCC1=O

ion formed                 atom  deprotonation enthalpy (kJ/mol)
N#C[C-]1CC(C(N)=O)CCC1=O   C     1408
N#CC1CC(C([NH-])=O)CCC1=O  N     1439
N#CC1CC(C(N)=O)C[CH-]C1=O  C     1446
N#CC1C[C-](C(N)=O)CCC1=O   C     1492